Computed reaction energies (isolated molecules, 298.15 K, from a machine-learned potential, ±0.6 kcal/mol)

{"reaction": "FCC1C=COC1 + ClCl ⇌ FC(Cl)C1C=COC1 + Cl", "type": "chlorination of a saturated carbon", "reaction_enthalpy_kcal_per_mol": -32.0, "gibbs_energy_of_reaction_kcal_per_mol": -31.0}
{"reaction": "FCC1C=COC1 + Cl ⇌ FCC1COC(Cl)C1", "type": "addition of hydrogen chloride to the C=C bond", "reaction_enthalpy_kcal_per_mol": -16.2, "gibbs_energy_of_reaction_kcal_per_mol": -5.0}
{"reaction": "FCC1C=COC1 + Cl ⇌ FCC1COCC1Cl", "type": "addition of hydrogen chloride to the C=C bond", "reaction_enthalpy_kcal_per_mol": -10.5, "gibbs_energy_of_reaction_kcal_per_mol": 0.5}
{"reaction": "FCC1C=COC1 + Br ⇌ FCC1COCC1Br", "type": "addition of hydrogen bromide to the C=C bond", "reaction_enthalpy_kcal_per_mol": -12.5, "gibbs_energy_of_reaction_kcal_per_mol": -1.4}
{"reaction": "FCC1C=COC1 + ClCl ⇌ FCC1C=COC1Cl + Cl", "type": "chlorination of a saturated carbon", "reaction_enthalpy_kcal_per_mol": -32.5, "gibbs_energy_of_reaction_kcal_per_mol": -31.4}
{"reaction": "FCC1C=COC1 + O ⇌ OC1CC(CF)CO1", "type": "addition of water to the C=C bond", "reaction_enthalpy_kcal_per_mol": -16.2, "gibbs_energy_of_reaction_kcal_per_mol": -4.2}
{"reaction": "FCC1C=COC1 + BrBr ⇌ FCC1COC(Br)C1Br", "type": "addition of bromine to the C=C bond", "reaction_enthalpy_kcal_per_mol": -27.8, "gibbs_energy_of_reaction_kcal_per_mol": -16.1}
{"reaction": "FCC1C=COC1 + [H][H] ⇌ FCC1CCOC1", "type": "hydrogenation of the C=C bond", "reaction_enthalpy_kcal_per_mol": -24.9, "gibbs_energy_of_reaction_kcal_per_mol": -16.1}
{"reaction": "Fc1ccc(C2C=COC2)cc1 + Br ⇌ Fc1ccc(C2COCC2Br)cc1", "type": "addition of hydrogen bromide to the C=C bond", "reaction_enthalpy_kcal_per_mol": -12.7, "gibbs_energy_of_reaction_kcal_per_mol": -1.6}
{"reaction": "Fc1ccc(C2C=COC2)cc1 + ClCl ⇌ Fc1ccc(C2C=COC2)c(Cl)c1 + Cl", "type": "chlorination of the aromatic ring", "reaction_enthalpy_kcal_per_mol": -28.9, "gibbs_energy_of_reaction_kcal_per_mol": -28.2}
{"reaction": "Fc1ccc(C2C=COC2)cc1 + ClCl ⇌ Fc1ccc(C2(Cl)C=COC2)cc1 + Cl", "type": "chlorination of a saturated carbon", "reaction_enthalpy_kcal_per_mol": -30.3, "gibbs_energy_of_reaction_kcal_per_mol": -29.3}
{"reaction": "Fc1ccc(C2C=COC2)cc1 + Cl ⇌ Fc1ccc(C2COC(Cl)C2)cc1", "type": "addition of hydrogen chloride to the C=C bond", "reaction_enthalpy_kcal_per_mol": -15.7, "gibbs_energy_of_reaction_kcal_per_mol": -4.4}
{"reaction": "Fc1ccc(C2C=COC2)cc1 + O[N+](=O)[O-] ⇌ O=[N+]([O-])c1cc(C2C=COC2)ccc1F + O", "type": "nitration of the aromatic ring with nitric acid", "reaction_enthalpy_kcal_per_mol": -23.5, "gibbs_energy_of_reaction_kcal_per_mol": -22.0}
{"reaction": "Fc1ccc(C2C=COC2)cc1 + Br ⇌ Fc1ccc(C2COC(Br)C2)cc1", "type": "addition of hydrogen bromide to the C=C bond", "reaction_enthalpy_kcal_per_mol": -17.4, "gibbs_energy_of_reaction_kcal_per_mol": -6.3}
{"reaction": "Fc1ccc(C2C=COC2)cc1 + O[N+](=O)[O-] ⇌ O=[N+]([O-])c1cc(F)ccc1C1C=COC1 + O", "type": "nitration of the aromatic ring with nitric acid", "reaction_enthalpy_kcal_per_mol": -27.2, "gibbs_energy_of_reaction_kcal_per_mol": -25.4}
{"reaction": "Fc1ccc(C2C=COC2)cc1 + ClCl ⇌ Fc1ccc(C2C=COC2Cl)cc1 + Cl", "type": "chlorination of a saturated carbon", "reaction_enthalpy_kcal_per_mol": -32.4, "gibbs_energy_of_reaction_kcal_per_mol": -31.6}
{"reaction": "N#CC1C=COC1 + ClCl ⇌ N#CC1C=COC1Cl + Cl", "type": "chlorination of a saturated carbon", "reaction_enthalpy_kcal_per_mol": -30.5, "gibbs_energy_of_reaction_kcal_per_mol": -29.8}
{"reaction": "N#CC1C=COC1 + Cl ⇌ N#CC1COC(Cl)C1", "type": "addition of hydrogen chloride to the C=C bond", "reaction_enthalpy_kcal_per_mol": -16.4, "gibbs_energy_of_reaction_kcal_per_mol": -5.6}
{"reaction": "N#CC1C=COC1 + Cl ⇌ N#CC1COCC1Cl", "type": "addition of hydrogen chloride to the C=C bond", "reaction_enthalpy_kcal_per_mol": -10.2, "gibbs_energy_of_reaction_kcal_per_mol": 0.3}
{"reaction": "N#CC1C=COC1 + Br ⇌ N#CC1COCC1Br", "type": "addition of hydrogen bromide to the C=C bond", "reaction_enthalpy_kcal_per_mol": -11.9, "gibbs_energy_of_reaction_kcal_per_mol": -1.4}
{"reaction": "N#CC1C=COC1 + ClCl ⇌ N#CC1(Cl)C=COC1 + Cl", "type": "chlorination of a saturated carbon", "reaction_enthalpy_kcal_per_mol": -26.5, "gibbs_energy_of_reaction_kcal_per_mol": -25.8}
{"reaction": "N#CC1C=COC1 + O ⇌ NC(=O)C1C=COC1", "type": "addition of water to the C≡N bond", "reaction_enthalpy_kcal_per_mol": -19.7, "gibbs_energy_of_reaction_kcal_per_mol": -8.5}
{"reaction": "N#CC1C=COC1 + Br ⇌ N#CC1COC(Br)C1", "type": "addition of hydrogen bromide to the C=C bond", "reaction_enthalpy_kcal_per_mol": -17.9, "gibbs_energy_of_reaction_kcal_per_mol": -7.1}
{"reaction": "N#CC1C=COC1 + BrBr ⇌ N#CC1COC(Br)C1Br", "type": "addition of bromine to the C=C bond", "reaction_enthalpy_kcal_per_mol": -25.8, "gibbs_energy_of_reaction_kcal_per_mol": -14.2}
{"reaction": "N#CCC1C=COC1 + BrBr ⇌ N#CCC1COC(Br)C1Br", "type": "addition of bromine to the C=C bond", "reaction_enthalpy_kcal_per_mol": -27.2, "gibbs_energy_of_reaction_kcal_per_mol": -15.6}
{"reaction": "N#CCC1C=COC1 + ClCl ⇌ N#CCC1C=COC1Cl + Cl", "type": "chlorination of a saturated carbon", "reaction_enthalpy_kcal_per_mol": -31.1, "gibbs_energy_of_reaction_kcal_per_mol": -30.4}
{"reaction": "N#CCC1C=COC1 + O ⇌ N#CCC1COC(O)C1", "type": "addition of water to the C=C bond", "reaction_enthalpy_kcal_per_mol": -15.6, "gibbs_energy_of_reaction_kcal_per_mol": -4.2}
{"reaction": "N#CCC1C=COC1 + [H][H] ⇌ N#CCC1CCOC1", "type": "hydrogenation of the C=C bond", "reaction_enthalpy_kcal_per_mol": -24.9, "gibbs_energy_of_reaction_kcal_per_mol": -16.3}
{"reaction": "N#CCC1C=COC1 + O ⇌ N#CCC1COCC1O", "type": "addition of water to the C=C bond", "reaction_enthalpy_kcal_per_mol": -5.9, "gibbs_energy_of_reaction_kcal_per_mol": 5.0}
{"reaction": "N#CCC1C=COC1 + Cl ⇌ N#CCC1COC(Cl)C1", "type": "addition of hydrogen chloride to the C=C bond", "reaction_enthalpy_kcal_per_mol": -15.2, "gibbs_energy_of_reaction_kcal_per_mol": -4.5}
{"reaction": "N#CCC1C=COC1 + Cl ⇌ N#CCC1COCC1Cl", "type": "addition of hydrogen chloride to the C=C bond", "reaction_enthalpy_kcal_per_mol": -9.9, "gibbs_energy_of_reaction_kcal_per_mol": 0.7}
{"reaction": "N#CCC1C=COC1 + C ⇌ C#N + CCC1C=COC1", "type": "exchange of groups with methane", "reaction_enthalpy_kcal_per_mol": 10.2, "gibbs_energy_of_reaction_kcal_per_mol": 9.8}